Isomers of C10H10BNO4 (computed, isolated molecules, 298.15 K, ±1.1 kJ/mol)

| isomer | ΔH relative to the lowest isomer listed (kJ/mol) |
| --- | --- |
| O=[N+]([O-])c1ccc(/C=C\C=C/B(O)O)cc1 | 17.4 |
| O=[N+]([O-])c1ccc(/C=C\C=C\B(O)O)cc1 | 10.8 |
| O=[N+]([O-])c1ccc(/C=C/C=C\B(O)O)cc1 | 3.4 |
| O=[N+]([O-])c1ccc(/C=C/C=C/B(O)O)cc1 | 0.0 |